Bond dissociation enthalpy by substituent (calculated, isolated molecules, 298.15 K, machine-learned potential, ±1.9 kJ/mol)

| substituent | molecule | product | bond dissociation enthalpy (kJ/mol) |
| --- | --- | --- | --- |
| isopropenyl | C=C(C)C(Br)CCC | C=C(C)[CH]CCC + [Br] | 248.4 |
| silyl | CCCC([SiH3])Br | CCC[CH][SiH3] + [Br] | 284.7 |
| dimethylamino | CCCC(Br)N(C)C | CCC[CH]N(C)C + [Br] | 297.5 |
| H | CCCCBr | [CH2]CCC + [Br] | 298.4 |
| methyl | CCCC(C)Br | C[CH]CCC + [Br] | 299.8 |
| 2-hydroxyethyl | CCCC(Br)CCO | CCC[CH]CCO + [Br] | 301.1 |
| ethyl | CCCC(Br)CC | CC[CH]CCC + [Br] | 301.3 |
| hydroxymethyl | CCCC(Br)CO | CCC[CH]CO + [Br] | 307.8 |